**Geometry (calculated, isolated molecules, Å, at the energy minimum)**

22
C10H10O2
H -0.1387 0.0066 2.2337
H -3.0089 -2.6942 0.8000
H -0.9481 -0.1864 -1.9900
C -1.3642 -1.6132 1.5891
C 2.8872 1.2887 -0.6778
C -2.1851 -2.0197 0.6119
C -0.4239 0.1721 0.0984
C 2.3506 2.5296 -0.6267
C -2.0008 -1.5849 -0.7853
C 0.7671 1.0094 -0.1983
C -0.7751 -0.7482 -1.0742
H 2.8707 3.4556 -0.7930
C -0.2332 -0.6552 1.3717
C 0.9635 2.3469 -0.3130
H 3.8747 0.9176 -0.8782
H -1.2589 0.8591 0.2588
H 0.0592 -1.4325 -1.2548
H 0.2117 3.1070 -0.1939
H -1.5138 -1.9858 2.5953
H 0.7073 -1.2106 1.3062
O 1.9392 0.3456 -0.4193
O -2.7807 -1.9074 -1.6605

Structure: O=C1C=CC[C@@H](c2ccco2)C1